**Molecules in contact (calculated, gas phase, best geometry found, against the relaxed molecules far apart, from a machine-learned potential, ±0.4 kJ/mol)**

pair,energy gained on contact (kJ/mol),closest contact
chlorobenzene (Clc1ccccc1) with methylphosphine (CP),13.7,C···H 2.93 Å
CC#CS with ethylene oxide (C1CO1),16.7,H···O 2.53 Å
CC1C=CC=C1 with hydrogen chloride (Cl),17.8,C···H 2.37 Å
C=C/C=C/CS with benzonitrile (N#Cc1ccccc1),21.1,H···N 2.57 Å
NC(=S)NCCl with thiophene (c1ccsc1),27.2,H···C 2.44 Å
acetic acid (CC(=O)O) with phenol (Oc1ccccc1),45.2,O···H 1.85 Å

19
Clc1ccccc1 and CP, energy gained on contact 13.7 kJ/mol
Cl 0.1583 3.2778 -0.1287
C 0.2779 1.7457 0.6711
C 1.3557 0.9172 0.3925
C 1.4322 -0.3224 1.0183
C 0.4429 -0.7227 1.9094
C -0.6289 0.1230 2.1799
C -0.7181 1.3648 1.5615
H 2.1090 1.2308 -0.3144
H 2.2627 -0.9768 0.7959
H 0.5058 -1.6879 2.3906
H -1.4002 -0.1828 2.8723
H -1.5464 2.0290 1.7583
C -1.0258 -0.4714 -1.8203
P 0.4957 -1.3229 -2.4295
H -0.9966 0.5693 -2.1395
H -1.9448 -0.9298 -2.1736
H -1.0136 -0.4822 -0.7314
H 0.1447 -2.6365 -2.0442
H 0.0897 -1.5222 -3.7683

15
CC#CS and C1CO1, energy gained on contact 16.7 kJ/mol
C 2.0575 0.8508 0.8744
C 1.6617 0.1498 -0.3414
C 1.2968 -0.4319 -1.3371
S 0.8717 -1.2271 -2.7670
H 2.4096 1.8548 0.6450
H 1.1963 0.9282 1.5363
H 2.8515 0.3155 1.3914
H -0.4055 -1.4652 -2.4362
C -1.6173 -0.8122 0.6232
C -1.8366 0.4831 -0.0165
O -1.2695 0.4010 1.2930
H -2.4586 -1.3404 1.0521
H -0.7714 -1.4137 0.3168
H -1.1491 0.8137 -0.7838
H -2.8370 0.8937 -0.0501

16
CC1C=CC=C1 and Cl, energy gained on contact 17.8 kJ/mol
C 1.4659 -0.1152 -1.4826
C 0.6906 0.0271 -0.1715
C 0.0435 -1.2511 0.2796
C -1.2846 -1.0752 0.4063
C -1.6141 0.3117 0.0593
C -0.4809 0.9626 -0.2737
H 1.8897 0.8404 -1.7876
H 0.8050 -0.4685 -2.2731
H 2.2805 -0.8288 -1.3701
H 1.3777 0.3821 0.6065
H 0.5918 -2.1620 0.4640
H -2.0035 -1.8196 0.7111
H -2.6101 0.7280 0.0639
H -0.3994 1.9916 -0.5900
Cl -0.1451 1.3356 3.2709
H -0.6070 1.1414 2.0869